Acidities, computed (gas phase, 298.15 K, machine-learned potential, ±0.02 eV)

**O=C(O)c1ccnc(CO)c1**

ion formed: atom, deprotonation enthalpy (eV)
- O=C([O-])c1ccnc(CO)c1: O, 14.306
- O=C(O)c1ccnc(C[O-])c1: O, 15.741

**O=C(O)c1ccnc(Cl)c1**

- O=C([O-])c1ccnc(Cl)c1: O, 14.253

**O=C(O)c1ccnc(F)c1**

- O=C([O-])c1ccnc(F)c1: O, 14.286

**O=C(O)c1ccnc(S)c1**

- O=C([O-])c1ccnc(S)c1: O, 14.364
- O=C(O)c1ccnc([S-])c1: S, 14.479